Calculated isomers (isolated molecules, 298.15 K)

C12H18N6OS (±0.3 kcal/mol):

isomer,relative enthalpy (kcal/mol)
C=C[C@@H]1[C@@H](N(C)C)[C@@H](Oc2cnsc2)N(C#N)[C@H]1NN,0.0
C=C[C@@H]1[C@H](N(C)C)[C@@H](Oc2cnsc2)N(C#N)[C@H]1NN,1.4
C=C[C@@H]1[C@@H](N(C)C)[C@H](Oc2cnsc2)N(C#N)[C@H]1NN,1.7
C=C[C@@H]1[C@H](N(C)C)[C@@H](Oc2cnsc2)N(C#N)[C@@H]1NN,4.7

C9H15NO (±0.2 kcal/mol):

isomer,relative enthalpy (kcal/mol)
CC#C/C(CC(C)(C)C)=N\O,0.0
CC#C/C(CC(C)(C)C)=N/O,0.6

C12H18O (±0.6 kcal/mol):

isomer,relative enthalpy (kcal/mol)
C[C@@H](Oc1ccccc1)C(C)(C)C,0.0
CC(C)(C)c1ccccc1CCO,3.2
CO[C@@H](c1ccccc1)C(C)(C)C,4.3

C17H20N2O3 (±0.3 kcal/mol):

isomer,relative enthalpy (kcal/mol)
C[C@@H]1C[C@@H](CO)CO[C@@H](C(=O)c2cncc3cnccc23)C1,0.0
C[C@@H]1C[C@H](CO)CO[C@H](C(=O)c2cncc3cnccc23)C1,0.3
C[C@@H]1C[C@H](CO)CO[C@@H](C(=O)c2cncc3cnccc23)C1,1.2
C[C@@H]1C[C@@H](CO)CO[C@H](C(=O)c2cncc3cnccc23)C1,1.8

C7H10N2O3 (±0.2 kcal/mol):

isomer,relative enthalpy (kcal/mol)
CC(=O)N[C@@H]1C[C@@H]1/C=C/[N+](=O)[O-],0.0
CC(=O)N[C@@H]1C[C@H]1/C=C/[N+](=O)[O-],0.1
CC(=O)N[C@@H]1C[C@H]1/C=C\[N+](=O)[O-],2.3
CC(=O)N[C@@H]1C[C@@H]1/C=C\[N+](=O)[O-],2.4

C9H10FN3O3S (±0.3 kcal/mol):

isomer,relative enthalpy (kcal/mol)
NC(=O)c1ncc(F)c([C@@H](O)[C@@H]2COSC2)n1,0.0
NC(=O)c1ncc(F)c([C@@H](O)[C@H]2COSC2)n1,0.5